Calculated bond strengths (isolated molecules, 298.15 K, machine-learned potential, ±0.5 kcal/mol)

**CC#CC1CCC1C(=O)O**

bond,radicals formed,bond dissociation enthalpy (kcal/mol)
C-C,[CH3] + [C]#CC1CCC1C(=O)O,125.5
C-C,[C]#CC + O=C(O)C1[CH]CC1,125.7
C-C,CC#CC1[CH]CC1 + O=[C]O,94.7
C-O,CC#CC1CCC1[C]=O + [OH],108.9
C-H,[CH2]C#CC1CCC1C(=O)O + [H],90.7
C-H,CC#C[C]1CCC1C(=O)O + [H],89.7
C-H,CC#CC1[CH]CC1C(=O)O + [H],101.8
C-H,CC#CC1C[CH]C1C(=O)O + [H],101.0
C-H,CC#CC1CC[C]1C(=O)O + [H],95.2
O-H,CC#CC1CCC1C([O])=O + [H],109.4

**CC#CC1CCC1c1ccco1**

bond,radicals formed,bond dissociation enthalpy (kcal/mol)
C-C,[CH3] + [C]#CC1CCC1c1ccco1,125.2
C-C,[C]#CC + [CH]1CCC1c1ccco1,127.0
C-C,CC#CC1[CH]CC1 + [c]1ccco1,115.4
C-H,[CH2]C#CC1CCC1c1ccco1 + [H],90.5
C-H,CC#C[C]1CCC1c1ccco1 + [H],89.5
C-H,CC#CC1[CH]CC1c1ccco1 + [H],101.8
C-H,CC#CC1C[CH]C1c1ccco1 + [H],101.5
C-H,CC#CC1CC[C]1c1ccco1 + [H],86.9
C-H,CC#CC1CCC1c1[c]cco1 + [H],120.0
C-H,CC#CC1CCC1c1c[c]co1 + [H],119.7
C-H,CC#CC1CCC1c1cc[c]o1 + [H],119.6

**CC(=O)C1CCC1C(=O)O**

bond,radicals formed,bond dissociation enthalpy (kcal/mol)
C-C,[CH3] + O=[C]C1CCC1C(=O)O,85.2
C-C,C[C]=O + O=C(O)C1[CH]CC1,85.4
C-C,CC(=O)C1[CH]CC1 + O=[C]O,93.8
C-O,CC(=O)C1CCC1[C]=O + [OH],109.1
C-H,[CH2]C(=O)C1CCC1C(=O)O + [H],95.9
C-H,CC(=O)[C]1CCC1C(=O)O + [H],89.5
C-H,CC(=O)C1[CH]CC1C(=O)O + [H],100.5
C-H,CC(=O)C1C[CH]C1C(=O)O + [H],100.8
C-H,CC(=O)C1CC[C]1C(=O)O + [H],93.5
O-H,CC(=O)C1CCC1C([O])=O + [H],109.8

**CC(=O)C1CCC1CF**

bond,radicals formed,bond dissociation enthalpy (kcal/mol)
C-C,[CH3] + O=[C]C1CCC1CF,84.8
C-C,C[C]=O + FCC1[CH]CC1,85.9
C-C,CC(=O)C1[CH]CC1 + [CH2]F,93.7
C-F,[CH2]C1CCC1C(C)=O + [F],112.3
C-H,[CH2]C(=O)C1CCC1CF + [H],96.4
C-H,CC(=O)[C]1CCC1CF + [H],91.6
C-H,CC(=O)C1[CH]CC1CF + [H],100.5
C-H,CC(=O)C1C[CH]C1CF + [H],100.9
C-H,CC(=O)C1CC[C]1CF + [H],100.2
C-H,CC(=O)C1CCC1[CH]F + [H],98.9

**CC(=O)C1CCC1N**

bond,radicals formed,bond dissociation enthalpy (kcal/mol)
C-C,[CH3] + NC1CCC1[C]=O,84.8
C-C,C[C]=O + NC1[CH]CC1,86.3
C-N,CC(=O)C1[CH]CC1 + [NH2],89.5
C-H,[CH2]C(=O)C1CCC1N + [H],96.3
C-H,CC(=O)[C]1CCC1N + [H],92.4
C-H,CC(=O)C1[CH]CC1N + [H],102.0
C-H,CC(=O)C1C[CH]C1N + [H],100.8
C-H,CC(=O)C1CC[C]1N + [H],94.2
N-H,CC(=O)C1CCC1[NH] + [H],100.1

**CC(=O)C1CCC1[Si](C)(C)C**

bond,radicals formed,bond dissociation enthalpy (kcal/mol)
C-C,[CH3] + C[Si](C)(C)C1CCC1[C]=O,84.3
C-C,C[C]=O + C[Si](C)(C)C1[CH]CC1,83.0
C-Si,CC(=O)C1[CH]CC1 + C[Si](C)C,89.8
C-Si,CC(=O)C1CCC1[Si](C)C + [CH3],92.8
C-H,[CH2]C(=O)C1CCC1[Si](C)(C)C + [H],96.4
C-H,CC(=O)[C]1CCC1[Si](C)(C)C + [H],86.8
C-H,CC(=O)C1[CH]CC1[Si](C)(C)C + [H],99.5
C-H,CC(=O)C1C[CH]C1[Si](C)(C)C + [H],99.0
C-H,CC(=O)C1CC[C]1[Si](C)(C)C + [H],95.8
C-H,[CH2][Si](C)(C)C1CCC1C(C)=O + [H],101.1

**CC(=O)CC1CCC1**

bond,radicals formed,bond dissociation enthalpy (kcal/mol)
C-C,[CH3] + O=[C]CC1CCC1,84.2
C-C,C[C]=O + [CH2]C1CCC1,82.8
C-C,[CH2]C(C)=O + [CH]1CCC1,85.0
C-H,[CH2]C(=O)CC1CCC1 + [H],96.3
C-H,CC(=O)[CH]C1CCC1 + [H],91.3
C-H,CC(=O)C[C]1CCC1 + [H],98.4
C-H,CC(=O)CC1[CH]CC1 + [H],100.3
C-H,CC(=O)CC1C[CH]C1 + [H],100.0

**CC(=O)CC1CCC1S(C)=O**

bond,radicals formed,bond dissociation enthalpy (kcal/mol)
C-C,[CH3] + CS(=O)C1CCC1C[C]=O,85.8
C-C,C[C]=O + [CH2]C1CCC1S(C)=O,83.4
C-C,[CH2]C(C)=O + CS(=O)C1[CH]CC1,85.8
C-S,CC(=O)CC1[CH]CC1 + C[S]=O,57.9
C-S,CC(=O)CC1CCC1[S]=O + [CH3],54.8
C-H,[CH2]C(=O)CC1CCC1S(C)=O + [H],96.7
C-H,CC(=O)[CH]C1CCC1S(C)=O + [H],92.5
C-H,CC(=O)C[C]1CCC1S(C)=O + [H],97.6
C-H,CC(=O)CC1[CH]CC1S(C)=O + [H],101.4
C-H,CC(=O)CC1C[CH]C1S(C)=O + [H],99.6
C-H,CC(=O)CC1CC[C]1S(C)=O + [H],99.3
C-H,[CH2]S(=O)C1CCC1CC(C)=O + [H],101.1